Conformers, computed (isolated molecules, atoms numbered as in the SMILES, hydrogens last, from a machine-learned potential, ±0.4 kJ/mol):

**CC(=O)[C@@H]1CCC[C@@H]1O[N+](=O)[O-]**

| conformer | shape | relative energy (kJ/mol) |
| --- | --- | --- |
| 1 | C1-C2-C4-C5 171°; C7-C8-O9-N10 79°; C8-O9-N10-O11 -175° | 0.0 |
| 2 | C1-C2-C4-C5 16°; C7-C8-O9-N10 77°; C8-O9-N10-O11 -177° | 1.3 |
| 3 | C1-C2-C4-C5 -32°; C7-C8-O9-N10 81°; C8-O9-N10-O11 3° | 3.7 |
| 4 | C1-C2-C4-C5 -105°; C7-C8-O9-N10 168°; C8-O9-N10-O11 1° | 5.1 |

**CC(=O)[C@@H]1CCC[C@H]1O[N+](=O)[O-]**

| conformer | shape | relative energy (kJ/mol) |
| --- | --- | --- |
| 1 | C1-C2-C4-C5 -105°; C7-C8-O9-N10 -176°; C8-O9-N10-O11 1° | 0.0 |
| 2 | C1-C2-C4-C5 -86°; C7-C8-O9-N10 -169°; C8-O9-N10-O11 2° | 3.4 |
| 3 | C1-C2-C4-C5 -74°; C7-C8-O9-N10 -79°; C8-O9-N10-O11 -3° | 4.2 |
| 4 | C1-C2-C4-C5 -84°; C7-C8-O9-N10 -73°; C8-O9-N10-O11 177° | 5.4 |
| 5 | C1-C2-C4-C5 -164°; C7-C8-O9-N10 -77°; C8-O9-N10-O11 176° | 5.9 |

**CC(=O)[C@@H]1CCC[C@@H]1S**

| conformer | shape | relative energy (kJ/mol) |
| --- | --- | --- |
| 1 | C1-C2-C4-C5 -94°; C7-C8-S9-H21 -56° | 0.0 |
| 2 | C1-C2-C4-C5 -42°; C7-C8-S9-H21 -178° | 0.3 |
| 3 | C1-C2-C4-C5 -177°; C7-C8-S9-H21 -165° | 4.3 |
| 4 | C1-C2-C4-C5 -147°; C7-C8-S9-H21 57° | 5.5 |
| 5 | C1-C2-C4-C5 54°; C7-C8-S9-H21 -172° | 10.8 |